Enthalpies of isomers of C10H11NO2, computed (isolated molecules, 298.15 K, from a machine-learned potential, ±0.2 kcal/mol)

isomer	ΔH relative to the lowest isomer listed (kcal/mol)
CC(=O)O/C=C/c1cccc(N)c1	0.0
CC(=O)O/C=C\c1cccc(N)c1	0.1